Vibrations (calculated, isolated molecules, harmonic)

CS[C@H]1C[C@H](C)CCC1=O, C8H14OS

Frequencies (harmonic, cm-1): 56, 85, 96, 145, 165, 213, 235, 240, 285, 305, 396, 421, 444, 508, 564, 702, 728, 740, 773, 811, 881, 919, 957, 975, 983, 992, 1029, 1048, 1102, 1116, 1155, 1163, 1220, 1241, 1279, 1282, 1301, 1333, 1347, 1362, 1365, 1394, 1406, 1416, 1470, 1473, 1484, 1489, 1502, 1506, 1507, 1757, 3012, 3015, 3027, 3032, 3045, 3049, 3075, 3078, 3079, 3103, 3114, 3120, 3141, 3151
Zero-point energy: 546.7 kJ/mol
Entropy at 298.15 K (vibrations below 60 cm^-1 counted as 60): 432.3 J/(mol K)
Rotational constants (GHz): 1.743, 0.871, 0.683

CS[C@H]1C[C@@H](C)CCC1=O, C8H14OS

Frequencies (harmonic, cm-1): 66, 84, 125, 161, 175, 207, 234, 247, 262, 327, 355, 418, 446, 481, 558, 707, 730, 744, 818, 829, 882, 937, 949, 979, 979, 1000, 1025, 1056, 1082, 1117, 1124, 1161, 1193, 1237, 1255, 1280, 1320, 1330, 1342, 1351, 1361, 1386, 1401, 1416, 1473, 1477, 1491, 1500, 1504, 1507, 1508, 1777, 3002, 3004, 3021, 3025, 3031, 3033, 3046, 3079, 3084, 3106, 3114, 3119, 3134, 3160
Zero-point energy: 546.3 kJ/mol
Entropy at 298.15 K (vibrations below 60 cm^-1 counted as 60): 429.8 J/(mol K)
Rotational constants (GHz): 1.963, 0.769, 0.598

Clc1ccc(Cl)nc1, C5H3Cl2N

Frequencies (harmonic, cm-1): 97, 222, 303, 338, 367, 421, 496, 560, 634, 742, 787, 843, 943, 984, 1030, 1130, 1143, 1156, 1252, 1304, 1389, 1483, 1603, 1613, 3199, 3212, 3230
Zero-point energy: 182.3 kJ/mol
Entropy at 298.15 K (vibrations below 60 cm^-1 counted as 60): 347.2 J/(mol K)
Rotational constants (GHz): 5.885, 0.692, 0.619

NC(=O)c1nnsc1S(=O)(=O)N[C@]12CCN[C@H]1[C@H](S)CCN2, C10H16N6O3S3

Frequencies (harmonic, cm-1): 20, 33, 42, 59, 76, 80, 104, 130, 141, 163, 183, 196, 205, 235, 245, 261, 281, 302, 311, 338, 354, 366, 383, 398, 408, 436, 501, 509, 520, 536, 586, 591, 600, 630, 642, 660, 668, 678, 695, 709, 737, 780, 798, 812, 816, 841, 870, 885, 921, 935, 958, 973, 981, 992, 1006, 1041, 1081, 1083, 1087, 1112, 1115, 1117, 1140, 1178, 1191, 1202, 1212, 1240, 1262, 1276, 1286, 1299, 1309, 1314, 1332, 1346, 1363, 1372, 1381, 1386, 1394, 1416, 1470, 1479, 1487, 1505, 1512, 1517, 1522, 1534, 1620, 1750, 2712, 2994, 3033, 3036, 3056, 3066, 3070, 3100, 3105, 3108, 3127, 3427, 3524, 3547, 3592, 3735
Zero-point energy: 764.1 kJ/mol
Entropy at 298.15 K (vibrations below 60 cm^-1 counted as 60): 622.2 J/(mol K)
Rotational constants (GHz): 0.386, 0.175, 0.164